## Conformers (calculated, gas phase, atoms numbered as in the SMILES, hydrogens last, from a machine-learned potential, ±0.1 kcal/mol)

### C[S@](=O)[C@@H](N)Cc1ccco1

{"conformer": "1", "shape": "C1-S2-C4-N5 69°; S2-C4-N5-H16 -76°; S2-C4-C6-C7 61°; C4-C6-C7-C8 -122°", "relative_energy_kcal_per_mol": 0.00}
{"conformer": "2", "shape": "C1-S2-C4-N5 146°; S2-C4-N5-H16 -46°; S2-C4-C6-C7 60°; C4-C6-C7-C8 88°; hydrogen bond N5-H···O3 2.28 Å", "relative_energy_kcal_per_mol": 0.58}
{"conformer": "3", "shape": "C1-S2-C4-N5 168°; S2-C4-N5-H16 -50°; S2-C4-C6-C7 -47°; C4-C6-C7-C8 118°", "relative_energy_kcal_per_mol": 0.93}
{"conformer": "4", "shape": "C1-S2-C4-N5 62°; S2-C4-N5-H16 167°; S2-C4-C6-C7 172°; C4-C6-C7-C8 -109°", "relative_energy_kcal_per_mol": 1.49}

### FN1CC[C@H](Cc2ccccc2)C1

{"conformer": "1", "shape": "C4-C5-C6-C7 178°; C5-C6-C7-C8 -75°", "relative_energy_kcal_per_mol": 0.00}
{"conformer": "2", "shape": "C4-C5-C6-C7 62°; C5-C6-C7-C8 72°", "relative_energy_kcal_per_mol": 0.19}
{"conformer": "3", "shape": "C4-C5-C6-C7 -56°; C5-C6-C7-C8 -89°", "relative_energy_kcal_per_mol": 0.75}
{"conformer": "4", "shape": "C4-C5-C6-C7 -59°; C5-C6-C7-C8 92°", "relative_energy_kcal_per_mol": 0.79}

### C=C[C@H]1C[C@H](C(C)=O)CC[C@@]1(S)Cl

{"conformer": "1", "shape": "C1-C2-C3-C4 107°; C4-C5-C6-C7 153°; C10-C11-S12-H28 -71°; C2 on C3 equatorial; C6 on C5 axial; S12 on C11 equatorial; Cl13 on C11 axial", "relative_energy_kcal_per_mol": 0.00}
{"conformer": "2", "shape": "C1-C2-C3-C4 -6°; C4-C5-C6-C7 75°; C10-C11-S12-H28 46°; C2 on C3 equatorial; C6 on C5 axial; S12 on C11 equatorial; Cl13 on C11 axial", "relative_energy_kcal_per_mol": 0.42}
{"conformer": "3", "shape": "C1-C2-C3-C4 108°; C4-C5-C6-C7 89°; C10-C11-S12-H28 -57°; C2 on C3 axial; C6 on C5 equatorial; S12 on C11 axial; Cl13 on C11 equatorial", "relative_energy_kcal_per_mol": 1.81}
{"conformer": "4", "shape": "C1-C2-C3-C4 15°; C4-C5-C6-C7 67°; C10-C11-S12-H28 59°; C2 on C3 axial; C6 on C5 equatorial; S12 on C11 axial; Cl13 on C11 equatorial", "relative_energy_kcal_per_mol": 1.94}
{"conformer": "5", "shape": "C1-C2-C3-C4 16°; C4-C5-C6-C7 92°; C10-C11-S12-H28 -58°; C2 on C3 axial; C6 on C5 equatorial; S12 on C11 axial; Cl13 on C11 equatorial", "relative_energy_kcal_per_mol": 2.30}

### C=C[C@H]1C[C@@H](C(C)=O)CC[C@]1(S)Cl

{"conformer": "1", "shape": "C1-C2-C3-C4 -4°; C4-C5-C6-C7 -180°; C10-C11-S12-H28 168°; C2 on C3 equatorial; C6 on C5 equatorial; S12 on C11 axial; Cl13 on C11 equatorial", "relative_energy_kcal_per_mol": 0.00}
{"conformer": "2", "shape": "C1-C2-C3-C4 -7°; C4-C5-C6-C7 -64°; C10-C11-S12-H28 173°; C2 on C3 equatorial; C6 on C5 equatorial; S12 on C11 axial; Cl13 on C11 equatorial", "relative_energy_kcal_per_mol": 0.28}
{"conformer": "3", "shape": "C1-C2-C3-C4 131°; C4-C5-C6-C7 -176°; C10-C11-S12-H28 -173°; C2 on C3 equatorial; C6 on C5 equatorial; S12 on C11 axial; Cl13 on C11 equatorial", "relative_energy_kcal_per_mol": 0.89}
{"conformer": "4", "shape": "C1-C2-C3-C4 -1°; C4-C5-C6-C7 -83°; C10-C11-S12-H28 -44°; C2 on C3 equatorial; C6 on C5 equatorial; S12 on C11 axial; Cl13 on C11 equatorial", "relative_energy_kcal_per_mol": 0.89}
{"conformer": "5", "shape": "C1-C2-C3-C4 118°; C4-C5-C6-C7 -60°; C10-C11-S12-H28 -48°; C2 on C3 equatorial; C6 on C5 equatorial; S12 on C11 axial; Cl13 on C11 equatorial", "relative_energy_kcal_per_mol": 1.19}

### Cc1ccc([C@H]2CCN2)cc1

{"conformer": "1", "shape": "C4-C5-C6-C7 -74°", "relative_energy_kcal_per_mol": 0.00}
{"conformer": "2", "shape": "C4-C5-C6-C7 102°", "relative_energy_kcal_per_mol": 0.00}
{"conformer": "3", "shape": "C4-C5-C6-C7 -73°", "relative_energy_kcal_per_mol": 1.82}
{"conformer": "4", "shape": "C4-C5-C6-C7 27°", "relative_energy_kcal_per_mol": 3.02}

### CSc1c(C(C)C)ccc(O)c1N

{"conformer": "1", "shape": "C1-S2-C3-C4 -106°; C3-C4-C5-C6 -81°; C9-C10-O11-H26 -2°; C10-C12-N13-H27 -154°", "relative_energy_kcal_per_mol": 0.00}
{"conformer": "2", "shape": "C1-S2-C3-C4 -84°; C3-C4-C5-C6 -111°; C9-C10-O11-H26 157°; C10-C12-N13-H27 -58°", "relative_energy_kcal_per_mol": 1.28}
{"conformer": "3", "shape": "C1-S2-C3-C4 107°; C3-C4-C5-C6 -64°; C9-C10-O11-H26 1°; C10-C12-N13-H27 22°", "relative_energy_kcal_per_mol": 1.56}
{"conformer": "4", "shape": "C1-S2-C3-C4 105°; C3-C4-C5-C6 -63°; C9-C10-O11-H26 -152°; C10-C12-N13-H27 48°", "relative_energy_kcal_per_mol": 2.62}